**Bonds broken and formed, computed (isolated molecules, 298.15 K, bond dissociation enthalpies in kJ/mol, ±2 kJ/mol)**

CC(C)CC(=O)CBr + N -> CN + CCCC(=O)CBr: ΔH 53.2 kJ/mol
  broken: C-C in CC(C)CC(=O)CBr 371.9, N-H in N 448.6
  formed: C-N in CN 352.4, C-H in CCCC(=O)CBr 414.9

CC(=O)NCN=CCC=O + N -> NCN=CCC=O + CC(N)=O: ΔH 19.0 kJ/mol
  broken: C-N in CC(=O)NCN=CCC=O 358.9, N-H in N 448.6
  formed: C-N in NCN=CCC=O 321.6, N-H in CC(N)=O 466.9

C=CCC=CCOC=C + [H][H] -> C=COC + C=CCC=C: ΔH -25.8 kJ/mol
  broken: C-C in C=CCC=CCOC=C 416.0, H-H in [H][H] 435.4
  formed: C-H in C=COC 412.0, C-H in C=CCC=C 465.2